**Computed electron affinities of radicals (gas phase, 298.15 K, machine-learned potential, ±0.5 kcal/mol)**

radical: anion, electron affinity (kcal/mol)
O=C([CH]C1CC1)NCS: O=C([CH-]C1CC1)NCS, 38.5
CCCCCC[CH]C=O: CCCCCC[CH-]C=O, 40.4
O=C(CC1CC1)NC[S]: O=C(CC1CC1)NC[S-], 57.9
O=C(CC1CC1)[N]CS: O=C(CC1CC1)[N-]CS, 70.5
CC([O])(O)C(F)(F)F: CC([O-])(O)C(F)(F)F, 74.2